Enthalpies of isomers of C6H8OS (computed, gas phase, 298.15 K, from a machine-learned potential, ±1.5 kJ/mol)

isomer: enthalpy above the lowest of these (kJ/mol)
- C=CCS/C=C/C=O: 0
- C=CS[C@H](C=C)C=O: 26
- C=C(/C=C/S)[C@H]1CO1: 83